Proton affinities, calculated (gas phase, 298.15 K, ±2 kJ/mol)

C=CC[SiH2]CC=O

| ion formed | atom | proton affinity (kJ/mol) |
| --- | --- | --- |
| C=CC[SiH2]CC=[OH+] | O | 842 |

CCCCc1cccc(SC)c1

| ion formed | atom | proton affinity (kJ/mol) |
| --- | --- | --- |
| CCCCc1cccc([SH+]C)c1 | S | 856 |

C=CCC(=O)C=CCC(=O)O

| ion formed | atom | proton affinity (kJ/mol) |
| --- | --- | --- |
| C=CCC(=[OH+])C=CCC(=O)O | O | 891 |

ON=CC1(C=Nc2ccccc2)CCCC1

| ion formed | atom | proton affinity (kJ/mol) |
| --- | --- | --- |
| ON=CC1(C=[NH+]c2ccccc2)CCCC1 | N | 968 |

C=CC(CC(C=C)P(C)C)C1CO1

| ion formed | atom | proton affinity (kJ/mol) |
| --- | --- | --- |
| C=CC(CC(C=C)[PH+](C)C)C1CO1 | P | 993 |
| C=CC(CC(C=C)P(C)C)C1C[OH+]1 | O | 844 |

COCC1OC1C

| ion formed | atom | proton affinity (kJ/mol) |
| --- | --- | --- |
| COCC1[OH+]C1C | O | 854 |
| C[OH+]CC1OC1C | O | 841 |